## Tautomeric equilibria (calculated, gas phase, 298.15 K, ±0.4 to 0.9 kcal/mol)

tautomer A,tautomer B,ΔH (A to B) (kcal/mol),ΔG (A to B) (kcal/mol),B at equilibrium (%)
CS(=O)(=O)c1cnc2c(Cl)nc(C=NO)cc2n1,CS(=O)(=O)c1cnc2c(n1)=CC(=C=NO)NC=2Cl,50.8,50.1,<1
CS(=O)(=O)c1cnc2c(Cl)nc(C=NO)cc2n1,CS(=O)(=O)C1=Nc2cc(=CN=O)nc(Cl)c2=NC1,43.5,43.4,<1
CS(=O)(=O)c1cnc2c(Cl)nc(C=NO)cc2n1,CS(=O)(=O)C1=CN=c2c(cc(=C=NO)nc2Cl)N1,45.4,44.8,<1
CS(=O)(=O)c1cnc2c(Cl)nc(C=NO)cc2n1,CS(=O)(=O)C1=CN=c2c(cc(=CN=O)nc2Cl)N1,36.2,36.4,<1
CS(=O)(=O)c1cnn[nH]1,CS(=O)(=O)c1cn[nH]n1,-2.5,-2.4,98
CS(=O)(=O)c1cnn[nH]1,CS(=O)(=O)c1c[nH]nn1,-0.1,0.0,51
CS(=O)(=O)c1nc(OC2CCCN2)c[nH]1,CS(=O)(=O)c1ncc(OC2CCCN2)[nH]1,2.7,2.8,<1
CS(=O)(=O)c1nc(OCc2ccc(NN)nc2)cnc1CCl,CS(=O)(=O)c1nc(OCc2ccc(=NN)[nH]c2)cnc1CCl,7.5,6.8,<1